Computed bond strengths (isolated molecules, 298.15 K, ±0.5 kcal/mol)

CC(=O)c1cccnc1Cc1ccccc1:

{"bond": "C-C", "radicals_formed": "[CH3] (methyl radical) + O=[C]c1cccnc1Cc1ccccc1", "bond_dissociation_enthalpy_kcal_per_mol": 83.6}
{"bond": "C-C", "radicals_formed": "C[C]=O (acetyl radical) + [c]1cccnc1Cc1ccccc1", "bond_dissociation_enthalpy_kcal_per_mol": 95.9}
{"bond": "C-C", "radicals_formed": "CC(=O)c1[c]nccc1 + [CH2]c1ccccc1 (benzyl radical)", "bond_dissociation_enthalpy_kcal_per_mol": 84.5}
{"bond": "C-C", "radicals_formed": "[CH2]c1ncccc1C(C)=O + [c]1ccccc1 (phenyl radical)", "bond_dissociation_enthalpy_kcal_per_mol": 92.7}
{"bond": "C-H", "radicals_formed": "[CH2]C(=O)c1cccnc1Cc1ccccc1 + [H] (hydrogen atom)", "bond_dissociation_enthalpy_kcal_per_mol": 96.0}
{"bond": "C-H", "radicals_formed": "CC(=O)c1[c]ccnc1Cc1ccccc1 + [H] (hydrogen atom)", "bond_dissociation_enthalpy_kcal_per_mol": 111.1}
{"bond": "C-H", "radicals_formed": "CC(=O)c1c[c]cnc1Cc1ccccc1 + [H] (hydrogen atom)", "bond_dissociation_enthalpy_kcal_per_mol": 113.6}
{"bond": "C-H", "radicals_formed": "CC(=O)c1cc[c]nc1Cc1ccccc1 + [H] (hydrogen atom)", "bond_dissociation_enthalpy_kcal_per_mol": 107.4}
{"bond": "C-H", "radicals_formed": "CC(=O)c1cccnc1[CH]c1ccccc1 + [H] (hydrogen atom)", "bond_dissociation_enthalpy_kcal_per_mol": 84.1}
{"bond": "C-H", "radicals_formed": "CC(=O)c1cccnc1Cc1[c]cccc1 + [H] (hydrogen atom)", "bond_dissociation_enthalpy_kcal_per_mol": 112.9}
{"bond": "C-H", "radicals_formed": "CC(=O)c1cccnc1Cc1c[c]ccc1 + [H] (hydrogen atom)", "bond_dissociation_enthalpy_kcal_per_mol": 112.5}
{"bond": "C-H", "radicals_formed": "CC(=O)c1cccnc1Cc1cc[c]cc1 + [H] (hydrogen atom)", "bond_dissociation_enthalpy_kcal_per_mol": 112.8}

CC(=O)c1cccnc1N(C)C:

{"bond": "C-C", "radicals_formed": "[CH3] (methyl radical) + CN(C)c1ncccc1[C]=O", "bond_dissociation_enthalpy_kcal_per_mol": 82.7}
{"bond": "C-C", "radicals_formed": "C[C]=O (acetyl radical) + CN(C)c1[c]cccn1", "bond_dissociation_enthalpy_kcal_per_mol": 91.9}
{"bond": "C-N", "radicals_formed": "CC(=O)c1[c]nccc1 + C[N]C", "bond_dissociation_enthalpy_kcal_per_mol": 90.9}
{"bond": "C-N", "radicals_formed": "C[N]c1ncccc1C(C)=O + [CH3] (methyl radical)", "bond_dissociation_enthalpy_kcal_per_mol": 71.9}
{"bond": "C-H", "radicals_formed": "[CH2]C(=O)c1cccnc1N(C)C + [H] (hydrogen atom)", "bond_dissociation_enthalpy_kcal_per_mol": 95.0}
{"bond": "C-H", "radicals_formed": "CC(=O)c1[c]ccnc1N(C)C + [H] (hydrogen atom)", "bond_dissociation_enthalpy_kcal_per_mol": 113.5}
{"bond": "C-H", "radicals_formed": "CC(=O)c1c[c]cnc1N(C)C + [H] (hydrogen atom)", "bond_dissociation_enthalpy_kcal_per_mol": 114.5}
{"bond": "C-H", "radicals_formed": "CC(=O)c1cc[c]nc1N(C)C + [H] (hydrogen atom)", "bond_dissociation_enthalpy_kcal_per_mol": 107.1}
{"bond": "C-H", "radicals_formed": "[CH2]N(C)c1ncccc1C(C)=O + [H] (hydrogen atom)", "bond_dissociation_enthalpy_kcal_per_mol": 91.0}

CC(=O)c1cccnc1O:

{"bond": "C-C", "radicals_formed": "[CH3] (methyl radical) + O=[C]c1cccnc1O", "bond_dissociation_enthalpy_kcal_per_mol": 87.8}
{"bond": "C-C", "radicals_formed": "C[C]=O (acetyl radical) + Oc1[c]cccn1", "bond_dissociation_enthalpy_kcal_per_mol": 101.2}
{"bond": "C-O", "radicals_formed": "CC(=O)c1[c]nccc1 + [OH] (hydroxyl radical)", "bond_dissociation_enthalpy_kcal_per_mol": 115.7}
{"bond": "C-H", "radicals_formed": "[CH2]C(=O)c1cccnc1O + [H] (hydrogen atom)", "bond_dissociation_enthalpy_kcal_per_mol": 97.0}
{"bond": "C-H", "radicals_formed": "CC(=O)c1[c]ccnc1O + [H] (hydrogen atom)", "bond_dissociation_enthalpy_kcal_per_mol": 111.2}
{"bond": "C-H", "radicals_formed": "CC(=O)c1c[c]cnc1O + [H] (hydrogen atom)", "bond_dissociation_enthalpy_kcal_per_mol": 114.8}
{"bond": "C-H", "radicals_formed": "CC(=O)c1cc[c]nc1O + [H] (hydrogen atom)", "bond_dissociation_enthalpy_kcal_per_mol": 106.8}
{"bond": "O-H", "radicals_formed": "CC(=O)c1cccnc1[O] + [H] (hydrogen atom)", "bond_dissociation_enthalpy_kcal_per_mol": 99.9}